Computed acidities of CS(=O)(=O)OCCC#N (isolated molecules, 298.15 K, machine-learned potential, ±2 kJ/mol)

ion formed	atom	deprotonation enthalpy (kJ/mol)
[CH2-]S(=O)(=O)OCCC#N	C	1476